Calculated positions (Å) and forces (eV/Å, ±0.009), distorted molecules. Atoms in the order of the SMILES, hydrogens last

C#CC[C@H](C=C)OC(=O)CC=C

Energy above the relaxed shape: 1.72 eV

{"atoms": ["C", "C", "C", "C", "C", "C", "O", "C", "O", "C", "C", "C", "H", "H", "H", "H", "H", "H", "H", "H", "H", "H", "H", "H"],
 "positions": [[-3.01, -1.3, -3.16], [-2.16, -0.69, -2.55], [-1.23, 0.08, -1.65], [-1.23, -0.45, -0.26], [-2.57, -0.25, 0.4], [-2.78, 0.47, 1.53], [-0.31, 0.15, 0.53], [0.94, -0.42, 0.44], [1.28, -1.3, -0.25], [1.98, 0.51, 1.3], [3.43, 0.14, 0.94], [4.27, 1.08, 0.79], [-3.66, -1.73, -3.79], [-1.29, 1.06, -1.61], [-0.25, -0.17, -2.09], [-1.04, -1.52, -0.29], [-3.45, -0.67, -0.09], [-3.72, 0.61, 1.94], [-2.0, 0.95, 2.1], [1.74, 1.48, 1.3], [1.76, 0.08, 2.41], [3.74, -0.91, 0.96], [4.02, 2.12, 0.84], [5.34, 0.87, 0.51]],
 "forces": [[2.3, 1.58, 1.67], [-0.5, 0.95, 0.79], [1.35, -5.18, -2.2], [-3.03, -2.02, 0.32], [-1.07, 0.86, 0.99], [2.02, -0.64, -1.28], [3.01, 0.45, 1.04], [1.28, 5.31, 2.41], [0.13, -2.45, -1.4], [-0.44, -7.91, 1.66], [-3.52, -2.29, 1.23], [4.63, 2.47, -1.39], [-1.74, -1.31, -1.57], [-0.96, 4.41, -0.37], [-0.07, 0.32, 0.35], [0.04, -0.28, -0.16], [0.43, -0.03, -0.03], [-1.91, 0.0, 0.42], [0.31, -0.11, -0.24], [-0.86, 3.75, -0.3], [0.52, 1.18, -2.23], [-0.49, 0.52, -0.23], [-0.21, 0.22, 0.01], [-1.21, 0.21, 0.52]]}

COc1ccc(C[C@H](CC=O)S(C)(=O)=O)cc1

Energy above the relaxed shape: 2.49 eV

{"atoms": ["C", "O", "C", "C", "C", "C", "C", "C", "C", "C", "O", "S", "C", "O", "O", "C", "C", "H", "H", "H", "H", "H", "H", "H", "H", "H", "H", "H", "H", "H", "H", "H", "H"],
 "positions": [[2.25, -4.47, 0.88], [0.98, -4.06, 0.26], [0.87, -2.75, -0.1], [-0.25, -2.45, -0.75], [-0.5, -1.14, -1.11], [0.54, -0.13, -0.8], [0.21, 1.3, -1.14], [-0.97, 1.9, -0.21], [-1.35, 3.29, -0.86], [-2.18, 3.24, -2.09], [-2.63, 2.17, -2.6], [-0.51, 2.04, 1.43], [-0.86, 0.52, 2.12], [-1.55, 2.95, 1.95], [0.75, 2.42, 1.55], [1.61, -0.49, -0.13], [1.87, -1.83, 0.23], [3.16, -4.27, 0.24], [2.39, -4.02, 1.88], [2.19, -5.62, 1.1], [-1.04, -3.21, -0.94], [-1.42, -0.88, -1.61], [-0.12, 1.37, -2.12], [1.02, 1.91, -1.0], [-1.81, 1.31, -0.37], [-2.03, 3.89, -0.07], [-0.52, 3.91, -0.98], [-2.45, 4.15, -2.56], [-1.94, 0.19, 1.97], [-0.59, 0.7, 3.22], [-0.15, -0.19, 1.73], [2.41, 0.25, 0.14], [2.82, -2.03, 0.75]],
 "forces": [[-0.32, -1.62, 0.22], [1.57, -1.11, 0.67], [4.44, -1.64, 2.63], [-4.29, 0.97, -1.94], [2.46, 0.95, 0.7], [-5.35, 0.45, -2.39], [-2.33, -1.68, 2.54], [1.97, 1.22, -4.31], [-2.46, -0.1, 2.95], [-0.69, -4.25, -0.69], [1.1, 2.4, 1.29], [-12.79, 1.15, 0.44], [-0.38, -1.39, 1.88], [1.54, -1.41, -0.25], [10.49, 2.34, 1.02], [4.36, -1.0, 1.95], [-0.5, 0.96, -0.32], [-1.15, -0.09, 0.48], [-0.18, 0.16, -0.65], [-0.16, 2.21, -0.84], [0.99, 0.5, 0.21], [-0.15, 0.28, -0.16], [-0.7, 0.15, -1.89], [2.42, 1.69, 0.33], [-1.52, -1.29, 0.25], [1.37, -1.22, -1.53], [1.4, 0.97, -0.33], [-0.17, 1.36, -0.44], [1.58, 0.69, 0.27], [-0.67, -0.34, -1.34], [-0.02, -0.44, -0.09], [-0.98, -0.53, -0.33], [-0.88, -0.32, -0.33]]}